Computed effects of one substituent (isolated molecules, 298.15 K, ±0.5 kcal/mol):

Bond dissociation enthalpy:

substituent: molecule; product; bond dissociation enthalpy (kcal/mol)
- fluoro: N=C(CCl)OCF; N=C(CCl)O[CH]F + [H]; 101.3
- trifluoromethoxy: N=C(CCl)OCOC(F)(F)F; N=C(CCl)O[CH]OC(F)(F)F + [H]; 101.3
- carboxy: N=C(CCl)OCC(=O)O; N=C(CCl)O[CH]C(=O)O + [H]; 92.6
- methylsulfonyl: CS(=O)(=O)COC(=N)CCl; CS(=O)(=O)[CH]OC(=N)CCl + [H]; 98.8
- H: COC(=N)CCl; [CH2]OC(=N)CCl + [H]; 99.5

- phenyl: NCCNc1cccc(-c2ccccc2)c1; NCC[N]c1cccc(-c2ccccc2)c1 + [H]; 89.1
- cyano: N#Cc1cccc(NCCN)c1; N#Cc1cccc([N]CCN)c1 + [H]; 91.2
- vinyl: C=Cc1cccc(NCCN)c1; C=Cc1cccc([N]CCN)c1 + [H]; 88.9
- methoxy: COc1cccc(NCCN)c1; COc1cccc([N]CCN)c1 + [H]; 88.9
- acetamido: CC(=O)Nc1cccc(NCCN)c1; CC(=O)Nc1cccc([N]CCN)c1 + [H]; 90.5

Proton affinity:

substituent: molecule; product; proton affinity (kcal/mol)
- hydroxymethyl: N#CCOc1cccc(CO)c1; N#CC[OH+]c1cccc(CO)c1; 178.9
- cyano: N#CCOc1cccc(C#N)c1; N#CC[OH+]c1cccc(C#N)c1; 166.2
- aminomethyl: N#CCOc1cccc(CN)c1; N#CC[OH+]c1cccc(CN)c1; 180.0
- trifluoromethyl: N#CCOc1cccc(C(F)(F)F)c1; N#CC[OH+]c1cccc(C(F)(F)F)c1; 169.1
- ethynyl: C#Cc1cccc(OCC#N)c1; C#Cc1cccc([OH+]CC#N)c1; 174.2